Bonds broken and formed (calculated, isolated molecules, 298.15 K, bond dissociation enthalpies in kJ/mol, ±2 kJ/mol):

CCNC(=O)C(N)C(N)=O + chlorine, ClCl -> hydrogen chloride, Cl + NC(=O)C(N)C(=O)NCCCl: ΔH -120.1 kJ/mol
  broken: H-C in CCNC(=O)C(N)C(N)=O 428.2, Cl-Cl in chlorine, ClCl 242.0
  formed: H-Cl in hydrogen chloride, Cl 431.1, C-Cl in NC(=O)C(N)C(=O)NCCCl 359.2

CCNC(=O)C(N)C=O + hydrogen chloride, Cl -> NC(C=O)C(=O)NCCl + methane, C: ΔH 17.7 kJ/mol
  broken: C-C in CCNC(=O)C(N)C=O 348.7, Cl-H in hydrogen chloride, Cl 431.1
  formed: C-Cl in NC(C=O)C(=O)NCCl 324.1, C-H in methane, C 438.0